Isomers, calculated (isolated molecules, 298.15 K)

**C7H11ClO2 (±0.02 eV)**

isomer: enthalpy above the lowest of these (eV)
O=C(O)[C@@H]1CCC[C@@H](Cl)C1: 0.000
CC(=O)[C@@H]1CCC[C@@H](Cl)O1: 1.072
CC(=O)[C@@H](CC=O)CCCl: 1.199
CC(=O)O[C@@H](Cl)CC1CC1: 1.489
COC[C@@H]1CC[C@@H](Cl)C1=O: 1.608
CC#C[C@@](O)(CCCl)OC: 2.989

**C6H7NO (±0.008 eV)**

C#C/C(CC=C)=N\O: 0.000
C#C/C(CC=C)=N/O: 0.022

**C16H19N4O3P (±0.04 eV)**

CC(=O)[C@H]1[C@H](C(=O)O)c2c(P(C)C)cc3nncnc3c2N[C@@H]1C: 0.000
C[P@@](CN)c1nc2nc(C#C[C@H]3CC[C@H](C(=O)O)CO3)ccc2[nH]1: 1.118

**C6H12F3NO2Si (±0.01 eV)**

C[Si](C)(C)/C(COC(F)(F)F)=N/O: 0.000
C[Si](C)(C)/C(COC(F)(F)F)=N\O: 0.054